Conformers, calculated (gas phase, atoms numbered as in the SMILES, hydrogens last, machine-learned potential, ±0.1 kcal/mol)

COC(=O)c1cc(C2CC2)ccn1

conformer,shape,relative energy (kcal/mol)
1,C1-O2-C3-O4 0°; O2-C3-C5-C6 -180°; C6-C7-C8-C9 36°,0.00
2,C1-O2-C3-O4 0°; O2-C3-C5-C6 180°; C6-C7-C8-C9 -144°,0.24
3,C1-O2-C3-O4 0°; O2-C3-C5-C6 0°; C6-C7-C8-C9 -35°,1.50
4,C1-O2-C3-O4 0°; O2-C3-C5-C6 0°; C6-C7-C8-C9 -145°,1.64
5,C1-O2-C3-O4 0°; O2-C3-C5-C6 180°; C6-C7-C8-C9 -126°,1.84

COC(=O)c1cc(CO)ccn1

conformer,shape,relative energy (kcal/mol)
1,C1-O2-C3-O4 0°; O2-C3-C5-C6 -177°; C6-C7-C8-O9 -153°; C7-C8-O9-H19 66°,0.00
2,C1-O2-C3-O4 0°; O2-C3-C5-C6 178°; C6-C7-C8-O9 178°; C7-C8-O9-H19 178°,0.14
3,C1-O2-C3-O4 0°; O2-C3-C5-C6 177°; C6-C7-C8-O9 -1°; C7-C8-O9-H19 -179°,0.88
4,C1-O2-C3-O4 0°; O2-C3-C5-C6 6°; C6-C7-C8-O9 27°; C7-C8-O9-H19 65°,1.61
5,C1-O2-C3-O4 0°; O2-C3-C5-C6 -3°; C6-C7-C8-O9 -3°; C7-C8-O9-H19 -179°,1.97